Bond dissociation enthalpy by substituent (computed, isolated molecules, 298.15 K, machine-learned potential, ±0.02 eV)

substituent	molecule	product	bond dissociation enthalpy (eV)
H	CC(=O)C[SiH3]	CC(=O)[CH][SiH3] + [H]	4.092
acetamido	CC(=O)NCC(=O)C[SiH3]	CC(=O)NCC(=O)[CH][SiH3] + [H]	4.100
oxiranyl	O=C(C[SiH3])CC1CO1	O=C([CH][SiH3])CC1CO1 + [H]	4.106
hydroxy	O=C(CO)C[SiH3]	O=C([CH][SiH3])CO + [H]	4.106
4-nitrophenyl	O=C(C[SiH3])Cc1ccc([N+](=O)[O-])cc1	O=C([CH][SiH3])Cc1ccc([N+](=O)[O-])cc1 + [H]	4.109
4-methylphenyl	Cc1ccc(CC(=O)C[SiH3])cc1	Cc1ccc(CC(=O)[CH][SiH3])cc1 + [H]	4.114
phenyl	O=C(C[SiH3])Cc1ccccc1	O=C([CH][SiH3])Cc1ccccc1 + [H]	4.114
4-fluorophenyl	O=C(C[SiH3])Cc1ccc(F)cc1	O=C([CH][SiH3])Cc1ccc(F)cc1 + [H]	4.115

substituent	molecule	product	bond dissociation enthalpy (eV)
dimethylamino	CN(C)COC(=O)NCC1CC1	CN(C)CO[C]=O + [NH]CC1CC1	4.343
amino	NCOC(=O)NCC1CC1	NCO[C]=O + [NH]CC1CC1	4.351
methyl	CCOC(=O)NCC1CC1	CCO[C]=O + [NH]CC1CC1	4.393
benzyl	O=C(NCC1CC1)OCCc1ccccc1	O=[C]OCCc1ccccc1 + [NH]CC1CC1	4.443
carbamoyl	NC(=O)COC(=O)NCC1CC1	NC(=O)CO[C]=O + [NH]CC1CC1	4.474
acetamido	CC(=O)NCOC(=O)NCC1CC1	CC(=O)NCO[C]=O + [NH]CC1CC1	4.482
hydroxy	O=C(NCC1CC1)OCO	O=[C]OCO + [NH]CC1CC1	4.497
acetyl	CC(=O)COC(=O)NCC1CC1	CC(=O)CO[C]=O + [NH]CC1CC1	4.506
formyl	O=CCOC(=O)NCC1CC1	O=[C]OCC=O + [NH]CC1CC1	4.515
carboxy	O=C(O)COC(=O)NCC1CC1	O=[C]OCC(=O)O + [NH]CC1CC1	4.515
methylsulfonyl	CS(=O)(=O)COC(=O)NCC1CC1	CS(=O)(=O)CO[C]=O + [NH]CC1CC1	4.556
nitro	O=C(NCC1CC1)OC[N+](=O)[O-]	O=[C]OC[N+](=O)[O-] + [NH]CC1CC1	4.645

substituent	molecule	product	bond dissociation enthalpy (eV)
4-chlorophenyl	C=CC(OC(=O)CC(C)=O)c1ccc(Cl)cc1	[CH]=C + CC(=O)CC(=O)O[CH]c1ccc(Cl)cc1	3.847
dimethylphosphino	C=CC(OC(=O)CC(C)=O)P(C)C	[CH]=C + CC(=O)CC(=O)O[CH]P(C)C	4.226
cyclobutyl	C=CC(OC(=O)CC(C)=O)C1CCC1	[CH]=C + CC(=O)CC(=O)O[CH]C1CCC1	4.292
H	C=CCOC(=O)CC(C)=O	[CH]=C + [CH2]OC(=O)CC(C)=O	4.331
allyl	C=CCC(C=C)OC(=O)CC(C)=O	C=CC[CH]OC(=O)CC(C)=O + [CH]=C	4.332
methoxy	C=CC(OC)OC(=O)CC(C)=O	[CH]=C + CO[CH]OC(=O)CC(C)=O	4.375
cyanomethyl	C=CC(CC#N)OC(=O)CC(C)=O	[CH]=C + CC(=O)CC(=O)O[CH]CC#N	4.389